**Reaction thermochemistry (calculated, gas phase, 298.15 K, machine-learned potential, ±3 kJ/mol)**

| reaction | type | reaction enthalpy (kJ/mol) | Gibbs energy of reaction (kJ/mol) |
| --- | --- | --- | --- |
| C#CC(O)C(=O)OCO + ClCl (chlorine) = C#CC(O)C(=O)OC(O)Cl + Cl (hydrogen chloride) | chlorination of a saturated carbon | -121.6 | -117.9 |
| C#CC(O)C(=O)OCO + C (methane) = C#CCO (hydroxymethylacetylene) + CC(=O)OCO | exchange of groups with methane | 7.6 | -4.0 |